Bond dissociation enthalpies (computed, gas phase, 298.15 K, some bonds left out, machine-learned potential, ±0.5 kcal/mol)

C=Cc1cccc(Cc2ccccc2)n1

| bond | radicals formed | bond dissociation enthalpy (kcal/mol) |
| --- | --- | --- |
| C-H | C=Cc1cccc([CH]c2ccccc2)n1 + hydrogen atom, [H] | 82.1 |
| C-C | C=Cc1ccc[c]n1 + benzyl radical, [CH2]c1ccccc1 | 87.0 |
| C-C | [CH2]c1cccc(C=C)n1 + phenyl radical, [c]1ccccc1 | 92.3 |
| C-H | C=[C]c1cccc(Cc2ccccc2)n1 + hydrogen atom, [H] | 106.1 |
| C-H | [CH]=Cc1cccc(Cc2ccccc2)n1 + hydrogen atom, [H] | 111.5 |
| C-H | C=Cc1c[c]cc(Cc2ccccc2)n1 + hydrogen atom, [H] | 111.9 |
| C-H | C=Cc1cccc(Cc2c[c]ccc2)n1 + hydrogen atom, [H] | 112.4 |
| C-H | C=Cc1cccc(Cc2[c]cccc2)n1 + hydrogen atom, [H] | 112.5 |
| C-C | vinyl radical, [CH]=C + [c]1cccc(Cc2ccccc2)n1 | 112.6 |
| C-H | C=Cc1cccc(Cc2cc[c]cc2)n1 + hydrogen atom, [H] | 112.8 |
| C-H | C=Cc1[c]ccc(Cc2ccccc2)n1 + hydrogen atom, [H] | 113.3 |
| C-H | C=Cc1cc[c]c(Cc2ccccc2)n1 + hydrogen atom, [H] | 113.3 |

C=Cc1cccc(N)n1

| bond | radicals formed | bond dissociation enthalpy (kcal/mol) |
| --- | --- | --- |
| N-H | C=Cc1cccc([NH])n1 + hydrogen atom, [H] | 95.3 |
| C-N | C=Cc1ccc[c]n1 + amino radical, [NH2] | 104.7 |
| C-H | C=[C]c1cccc(N)n1 + hydrogen atom, [H] | 106.0 |
| C-H | [CH]=Cc1cccc(N)n1 + hydrogen atom, [H] | 111.7 |
| C-H | C=Cc1c[c]cc(N)n1 + hydrogen atom, [H] | 112.1 |
| C-C | vinyl radical, [CH]=C + Nc1ccc[c]n1 | 112.8 |
| C-H | C=Cc1cc[c]c(N)n1 + hydrogen atom, [H] | 113.3 |
| C-H | C=Cc1[c]ccc(N)n1 + hydrogen atom, [H] | 114.3 |

C=Cc1cccc(OC(C)=O)n1

| bond | radicals formed | bond dissociation enthalpy (kcal/mol) |
| --- | --- | --- |
| C-O | C=Cc1cccc([O])n1 + acetyl radical, C[C]=O | 80.4 |
| C-O | C=Cc1ccc[c]n1 + CC([O])=O | 98.0 |
| C-H | [CH2]C(=O)Oc1cccc(C=C)n1 + hydrogen atom, [H] | 98.6 |
| C-H | C=[C]c1cccc(OC(C)=O)n1 + hydrogen atom, [H] | 106.2 |
| C-H | [CH]=Cc1cccc(OC(C)=O)n1 + hydrogen atom, [H] | 111.7 |
| C-H | C=Cc1c[c]cc(OC(C)=O)n1 + hydrogen atom, [H] | 112.7 |
| C-C | vinyl radical, [CH]=C + CC(=O)Oc1ccc[c]n1 | 113.6 |
| C-H | C=Cc1[c]ccc(OC(C)=O)n1 + hydrogen atom, [H] | 114.1 |
| C-H | C=Cc1cc[c]c(OC(C)=O)n1 + hydrogen atom, [H] | 114.4 |